**Isomers, calculated (isolated molecules, 298.15 K)**

C6H8O2 (±0.008 eV)

| isomer | relative enthalpy (eV) |
| --- | --- |
| C=C[C@H](C=O)[C@H]1CO1 | 0.000 |
| C=C[C@H](C=O)[C@@H]1CO1 | 0.010 |

C8H16OS (±0.009 eV)

| isomer | relative enthalpy (eV) |
| --- | --- |
| CO[C@H]1CCC[C@H](SC)C1 | 0.000 |
| CO[C@H]1CCC[C@@H](SC)C1 | 0.008 |

C11H16O (±0.02 eV)

| isomer | relative enthalpy (eV) |
| --- | --- |
| C=C[C@H](O/C=C\C1CC1)C1CC1 | 3.223 |
| O=C(/C=C/CC1CC1)CC1CC1 | 2.232 |
| C#CCC(=O)/C=C/CC(C)(C)C | 1.986 |
| COCCCCc1ccccc1 | 0.387 |
| OCCCCCc1ccccc1 | 0.000 |
| C=CC(C=C)O/C=C/C1CCC1 | 2.946 |
| C#CC/C=C\O[C@H](C=C)C(C)C | 3.098 |
| C#CC/C=C/C(=O)CC(C)(C)C | 2.005 |

C5H7NO3S (±0.02 eV)

| isomer | relative enthalpy (eV) |
| --- | --- |
| C[S@](=O)C[C@H](C#N)C(=O)O | 0.434 |
| C[S@](=O)CC(=O)OCC#N | 0.946 |
| CS(=O)(=O)C[C@H](C#N)C=O | 0.848 |
| C=CCC(=S)OC[N+](=O)[O-] | 3.696 |
| CS(=O)(=O)[C@H](C#N)CC=O | 0.850 |
| NC(=O)COC(=S)CC=O | 0.000 |

C8H13NO2 (±0.02 eV)

| isomer | relative enthalpy (eV) |
| --- | --- |
| CO[C@H]1CCC=C[C@@H]1C(N)=O | 0.000 |
| CC(=O)CC[C@H](C#N)CCO | 0.015 |
| C#CCN[C@H](C(=O)O)C(C)C | 1.199 |

C16H31N (±0.012 eV)

| isomer | relative enthalpy (eV) |
| --- | --- |
| CC(C)(C)[C@H]1CCC[C@@H]2CCCCC[C@]2(N)C1 | 0.104 |
| CC(C)(C)[C@H]1CCC[C@H]2CCCCC[C@@]2(N)C1 | 0.000 |
| CC(C)(C)[C@H]1CCC[C@H]2CCCCC[C@]2(N)C1 | 0.074 |
| CC(C)(C)[C@H]1CCC[C@@H]2CCCCC[C@@]2(N)C1 | 0.089 |

C9H14OS (±0.009 eV)

| isomer | relative enthalpy (eV) |
| --- | --- |
| CC[C@@H]1C=C[C@@H]([S@](C)=O)C=C1 | 0.000 |
| CC[C@@H]1C=C[C@H]([S@](C)=O)C=C1 | 0.001 |

C13H17Cl (±0.01 eV)

| isomer | relative enthalpy (eV) |
| --- | --- |
| CC(C)(C)c1cccc(/C=C/CCl)c1 | 0.000 |
| CC(C)(C)c1cccc(/C=C\CCl)c1 | 0.029 |